## Isomers, computed (isolated molecules, 298.15 K, ±0.3 kcal/mol)

### C12H16S

| isomer | enthalpy above the lowest of these (kcal/mol) |
| --- | --- |
| C#CC/C=C\S[C@@H](C=C)C1CCC1 | 0.0 |
| C#CC/C=C/S[C@@H](C=C)C1CCC1 | 0.4 |

### C18H28N2Si

| isomer | enthalpy above the lowest of these (kcal/mol) |
| --- | --- |
| C[Si](C)(C)[C@@H]1C[C@@H]2CCC[C@H]2C[C@H]1/N=C\c1cccnc1 | 5.9 |
| C[Si](C)(C)[C@@H]1C[C@@H]2CCC[C@@H]2C[C@H]1/N=C/c1cccnc1 | 2.7 |
| C[Si](C)(C)[C@@H]1C[C@@H]2CCC[C@H]2C[C@@H]1/N=C/c1cccnc1 | 0.0 |
| C[Si](C)(C)[C@@H]1C[C@@H]2CCC[C@H]2C[C@@H]1/N=C\c1cccnc1 | 6.3 |